**Conformers, computed (isolated molecules, atoms numbered as in the SMILES, hydrogens last, from a machine-learned potential, ±0.1 kcal/mol)**

**O/N=C\[C@@]1(F)CCC[C@H](OC(F)(F)F)C1**

conformer: shape | energy above the lowest (kcal/mol)
- 1: H16-O1-N2-C3 -180°; N2-C3-C4-F5 180°; C8-C9-O10-C11 137°; C9-O10-C11-F12 177°; C3 on C4 equatorial; F5 on C4 axial; O10 on C9 axial | 0.00
- 2: H16-O1-N2-C3 -180°; N2-C3-C4-F5 180°; C8-C9-O10-C11 105°; C9-O10-C11-F12 62°; C3 on C4 equatorial; F5 on C4 axial; O10 on C9 axial | 0.09
- 3: H16-O1-N2-C3 -179°; N2-C3-C4-F5 55°; C8-C9-O10-C11 138°; C9-O10-C11-F12 177°; C3 on C4 equatorial; F5 on C4 axial; O10 on C9 axial | 3.32
- 4: H16-O1-N2-C3 -179°; N2-C3-C4-F5 55°; C8-C9-O10-C11 104°; C9-O10-C11-F12 62°; C3 on C4 equatorial; F5 on C4 axial; O10 on C9 axial | 3.43
- 5: H16-O1-N2-C3 -176°; N2-C3-C4-F5 173°; C8-C9-O10-C11 134°; C9-O10-C11-F12 59° | 3.45

**O/N=C\C1(/N=C/c2ccc3cnncc3c2)CCCC1**

- 1: H21-O1-N2-C3 178°; N2-C3-C4-N5 72°; C3-C4-N5-C6 -5°; N5-C6-C7-C8 1° | 0.00
- 2: H21-O1-N2-C3 -179°; N2-C3-C4-N5 176°; C3-C4-N5-C6 144°; N5-C6-C7-C8 0° | 0.92
- 3: H21-O1-N2-C3 -178°; N2-C3-C4-N5 -66°; C3-C4-N5-C6 -5°; N5-C6-C7-C8 180° | 1.15
- 4: H21-O1-N2-C3 -180°; N2-C3-C4-N5 175°; C3-C4-N5-C6 59°; N5-C6-C7-C8 1° | 2.11
- 5: H21-O1-N2-C3 180°; N2-C3-C4-N5 174°; C3-C4-N5-C6 -43°; N5-C6-C7-C8 179° | 2.20

**O/N=C\[C@@]1(/N=C/c2nnno2)CCCOC1**

- 1: H17-O1-N2-C3 178°; N2-C3-C4-N5 59°; C3-C4-N5-C6 11°; N5-C6-C7-N8 -180°; C3 on C4 axial; N5 on C4 equatorial | 0.00
- 2: H17-O1-N2-C3 177°; N2-C3-C4-N5 59°; C3-C4-N5-C6 10°; N5-C6-C7-N8 -3°; C3 on C4 axial; N5 on C4 equatorial | 1.97
- 3: H17-O1-N2-C3 180°; N2-C3-C4-N5 -176°; C3-C4-N5-C6 -134°; N5-C6-C7-N8 1°; C3 on C4 equatorial; N5 on C4 axial | 2.53
- 4: H17-O1-N2-C3 -180°; N2-C3-C4-N5 180°; C3-C4-N5-C6 59°; N5-C6-C7-N8 -177°; C3 on C4 equatorial; N5 on C4 axial | 3.80

**O/N=C\[C@@]1(/N=C\c2nnno2)CCCOC1**

- 1: H17-O1-N2-C3 179°; N2-C3-C4-N5 50°; C3-C4-N5-C6 35°; N5-C6-C7-N8 52°; C3 on C4 equatorial; N5 on C4 axial | 0.00
- 2: H17-O1-N2-C3 -179°; N2-C3-C4-N5 -179°; C3-C4-N5-C6 -56°; N5-C6-C7-N8 -7°; C3 on C4 equatorial; N5 on C4 axial | 1.83
- 3: H17-O1-N2-C3 179°; N2-C3-C4-N5 179°; C3-C4-N5-C6 54°; N5-C6-C7-N8 10°; C3 on C4 equatorial; N5 on C4 axial | 2.49
- 4: H17-O1-N2-C3 179°; N2-C3-C4-N5 56°; C3-C4-N5-C6 32°; N5-C6-C7-N8 55° | 3.36

**O/N=C/[C@@]1(/N=N/c2ccccn2)CCCN1**

- 1: H17-O1-N2-C3 179°; N2-C3-C4-N5 -100°; C3-C4-N5-N6 -107°; N5-N6-C7-C8 -22° | 0.00
- 2: H17-O1-N2-C3 179°; N2-C3-C4-N5 -20°; C3-C4-N5-N6 129°; N5-N6-C7-C8 30° | 0.91
- 3: H17-O1-N2-C3 -179°; N2-C3-C4-N5 -106°; C3-C4-N5-N6 -110°; N5-N6-C7-C8 146° | 1.99
- 4: H17-O1-N2-C3 179°; N2-C3-C4-N5 -123°; C3-C4-N5-N6 55°; N5-N6-C7-C8 149° | 3.86

**O/N=C\[C@@]1(/N=N/c2ccccn2)CCCN1**

- 1: H17-O1-N2-C3 179°; N2-C3-C4-N5 68°; C3-C4-N5-N6 -125°; N5-N6-C7-C8 -36° | 0.00
- 2: H17-O1-N2-C3 -179°; N2-C3-C4-N5 60°; C3-C4-N5-N6 44°; N5-N6-C7-C8 34° | 0.73
- 3: H17-O1-N2-C3 -16°; N2-C3-C4-N5 160°; C3-C4-N5-N6 61°; N5-N6-C7-C8 -27°; hydrogen bond O1-H···N16 1.81 Å | 0.94
- 4: H17-O1-N2-C3 179°; N2-C3-C4-N5 180°; C3-C4-N5-N6 28°; N5-N6-C7-C8 30°; hydrogen bond N16-H···O1 2.26 Å | 1.12
- 5: H17-O1-N2-C3 179°; N2-C3-C4-N5 65°; C3-C4-N5-N6 28°; N5-N6-C7-C8 144°; hydrogen bond N16-H···O1 2.29 Å | 1.83